Electron affinities of radicals (calculated, gas phase, 298.15 K, machine-learned potential, ±0.5 kcal/mol)

| radical | anion | electron affinity (kcal/mol) |
| --- | --- | --- |
| CC#CC#CC[CH]C(=O)O | CC#CC#CC[CH-]C(=O)O | 46.1 |
| CC#CC#CCCC([O])=O | CC#CC#CCCC(=O)[O-] | 83.9 |